**Vibrations (calculated, isolated molecules, harmonic)**

**O=C(O)[C@H](Cc1ccccc1)CC(F)F, C11H12F2O2**

Vibrational wavenumbers, cm⁻¹: 28, 35, 48, 50, 67, 115, 131, 174, 233, 281, 336, 353, 372, 411, 491, 505, 525, 570, 580, 606, 629, 650, 712, 740, 769, 819, 853, 860, 878, 933, 946, 988, 1007, 1019, 1032, 1050, 1075, 1094, 1114, 1128, 1154, 1173, 1180, 1199, 1202, 1236, 1264, 1303, 1316, 1338, 1353, 1362, 1376, 1410, 1432, 1444, 1478, 1489, 1500, 1534, 1634, 1654, 1808, 3044, 3066, 3077, 3101, 3117, 3133, 3167, 3172, 3188, 3197, 3209, 3770
Zero-point energy: 134.8 kcal/mol
Entropy at 298.15 K (vibrations below 60 cm^-1 counted as 60): 502.0 J/(mol K)
Rotational constants (GHz): 0.800, 0.367, 0.300

**O=NOc1ccc(Cl)cc1, C6H4ClNO2**

Vibrational wavenumbers, cm⁻¹: 53, 94, 141, 193, 271, 316, 373, 421, 438, 498, 534, 636, 666, 714, 769, 828, 848, 912, 957, 975, 1034, 1115, 1120, 1182, 1247, 1304, 1321, 1435, 1525, 1632, 1639, 1749, 3206, 3207, 3220, 3221
Zero-point energy: 56.9 kcal/mol
Entropy at 298.15 K (vibrations below 60 cm^-1 counted as 60): 391.2 J/(mol K)
Rotational constants (GHz): 4.631, 0.494, 0.455

**C/C=C/[C@H](C=O)C(C)=O, C7H10O2**

Vibrational wavenumbers, cm⁻¹: 28, 46, 81, 132, 148, 164, 204, 215, 307, 339, 376, 428, 547, 588, 624, 786, 831, 937, 961, 988, 1002, 1041, 1071, 1078, 1117, 1163, 1182, 1239, 1281, 1326, 1370, 1397, 1411, 1421, 1474, 1483, 1490, 1501, 1724, 1758, 1786, 2951, 3037, 3041, 3088, 3099, 3112, 3123, 3141, 3166, 3169
Zero-point energy: 97.2 kcal/mol
Entropy at 298.15 K (vibrations below 60 cm^-1 counted as 60): 428.5 J/(mol K)
Rotational constants (GHz): 2.183, 0.999, 0.787

**O=S(=O)(Nc1ccccn1)c1cnon1, C7H6N4O3S**

Vibrational wavenumbers, cm⁻¹: 20, 27, 49, 120, 148, 168, 224, 294, 318, 344, 377, 413, 421, 518, 554, 585, 627, 640, 643, 666, 699, 755, 791, 842, 872, 895, 904, 919, 960, 986, 1000, 1011, 1016, 1050, 1073, 1120, 1155, 1172, 1214, 1258, 1295, 1315, 1374, 1397, 1435, 1463, 1482, 1517, 1563, 1630, 1646, 3187, 3202, 3222, 3243, 3287, 3561
Zero-point energy: 89.6 kcal/mol
Entropy at 298.15 K (vibrations below 60 cm^-1 counted as 60): 461.8 J/(mol K)
Rotational constants (GHz): 0.873, 0.436, 0.360

**C#Cc1ccnc2cc(/C=N/O)ccc12, C12H8N2O**

Vibrational wavenumbers, cm⁻¹: 54, 93, 97, 144, 147, 191, 200, 311, 330, 339, 371, 416, 434, 448, 456, 533, 540, 586, 610, 628, 647, 664, 672, 714, 799, 808, 852, 856, 866, 911, 954, 966, 984, 1000, 1004, 1036, 1093, 1172, 1185, 1237, 1271, 1282, 1290, 1328, 1384, 1411, 1439, 1466, 1491, 1544, 1603, 1624, 1665, 1680, 2165, 3127, 3169, 3193, 3194, 3213, 3215, 3458, 3841
Zero-point energy: 106.4 kcal/mol
Entropy at 298.15 K (vibrations below 60 cm^-1 counted as 60): 458.2 J/(mol K)
Rotational constants (GHz): 1.373, 0.328, 0.265

**C#Cc1ccnc2cc(/C=N\O)ccc12, C12H8N2O**

Vibrational wavenumbers, cm⁻¹: 25, 77, 107, 125, 186, 195, 235, 261, 355, 357, 419, 447, 449, 451, 482, 540, 573, 587, 630, 649, 661, 670, 682, 715, 797, 838, 851, 855, 867, 902, 924, 939, 962, 984, 1000, 1036, 1091, 1176, 1188, 1237, 1272, 1285, 1326, 1357, 1376, 1407, 1416, 1459, 1476, 1544, 1600, 1624, 1660, 1692, 2166, 3168, 3168, 3191, 3195, 3212, 3268, 3458, 3841
Zero-point energy: 106.8 kcal/mol
Entropy at 298.15 K (vibrations below 60 cm^-1 counted as 60): 454.4 J/(mol K)
Rotational constants (GHz): 1.246, 0.371, 0.286